# Calculated enthalpies of isomers (isolated molecules, 298.15 K)

## C9H13N (±0.8 kJ/mol)

isomer: ΔH relative to the lowest isomer listed (kJ/mol)
- C=C[C@H](C#N)C[C@H](C)C=C: 0.0
- C=C[C@H](C)C[C@@H](C#N)C=C: 2.0

## C12H16N2O (±1 kJ/mol)

- CN(C)C/C=C\c1cccc(C(N)=O)c1: 0.7
- CN(C)C/C=C/c1cccc(C(N)=O)c1: 0.0

## C13H19N3Si (±3 kJ/mol)

- CN(C)C[Si](C)(C)c1cccc2nccnc12: 36.3
- C[Si](C)(C)c1cc(CNc2ccccc2)n[nH]1: 9.9
- C[Si](C)(C)c1ccnc(CCc2ccn[nH]2)c1: 0.0
- CC(C)c1nncc2cc([Si](C)(C)C)ncc12: 46.5

## C4H7BO2 (±0.7 kJ/mol)

- C=C/C=C/B(O)O: 0.0
- C=C/C=C\B(O)O: 6.2

## C5H13NO2S (±0.8 kJ/mol)

- CN(C)[C@H](O)C[S@](C)=O: 1.5
- CN(C)[C@H](O)C[S@@](C)=O: 0.0

## C6H15BrNP (±1.7 kJ/mol)

- CP(C)CC[C@H](Br)CN: 0.0
- CN(C)C[C@H](Br)P(C)C: 53.0

## C7H7F3N2 (±2 kJ/mol)

- FC(F)(F)CNc1ccccn1: 0.0
- NNc1cccc(C(F)(F)F)c1: 90.3
- Fc1ncncc1CCC(F)F: 37.2
- FC(F)(F)CCc1cnccn1: 17.8

## C16H22 (±1.1 kJ/mol)

- C=C[C@H](C[C@@H](C=C)C(C)C)c1ccccc1: 2.7
- C=C[C@@H](C[C@@H](C=C)C(C)C)c1ccccc1: 0.0